# Conformers, calculated (isolated molecules, atoms numbered as in the SMILES, hydrogens last, ±0.4 kJ/mol)

## C=CC[C@H](O)C(=O)COC(C)=O

{"conformer": "1", "shape": "C1-C2-C3-C4 -120°; C2-C3-C4-O5 -153°; C3-C4-O5-H19 -108°; C3-C4-C6-O7 107°; C4-C6-C8-O9 166°; hydrogen bond O5-H···O7 2.00 Å", "energy_above_the_lowest_kj_per_mol": 0.00}
{"conformer": "2", "shape": "C1-C2-C3-C4 -125°; C2-C3-C4-O5 -62°; C3-C4-O5-H19 -101°; C3-C4-C6-O7 102°; C4-C6-C8-O9 162°; hydrogen bond O5-H···O7 2.07 Å", "energy_above_the_lowest_kj_per_mol": 0.54}
{"conformer": "3", "shape": "C1-C2-C3-C4 -121°; C2-C3-C4-O5 -63°; C3-C4-O5-H19 -116°; C3-C4-C6-O7 113°; C4-C6-C8-O9 -20°; hydrogen bond O5-H···O7 2.00 Å", "energy_above_the_lowest_kj_per_mol": 1.82}
{"conformer": "4", "shape": "C1-C2-C3-C4 -104°; C2-C3-C4-O5 58°; C3-C4-O5-H19 -36°; C3-C4-C6-O7 -26°; C4-C6-C8-O9 167°", "energy_above_the_lowest_kj_per_mol": 2.58}
{"conformer": "5", "shape": "C1-C2-C3-C4 -121°; C2-C3-C4-O5 -60°; C3-C4-O5-H19 -169°; C3-C4-C6-O7 -94°; C4-C6-C8-O9 136°; hydrogen bond O5-H···O12 2.08 Å", "energy_above_the_lowest_kj_per_mol": 5.33}

## C=CC[C@H](O)C(=O)CS

{"conformer": "1", "shape": "C1-C2-C3-C4 123°; C2-C3-C4-O5 71°; C3-C4-O5-H16 -126°; C3-C4-C6-O7 122°; C4-C6-C8-S9 -79°; hydrogen bond O5-H···O7 1.99 Å", "energy_above_the_lowest_kj_per_mol": 0.00}
{"conformer": "2", "shape": "C1-C2-C3-C4 126°; C2-C3-C4-O5 67°; C3-C4-O5-H16 -128°; C3-C4-C6-O7 125°; C4-C6-C8-S9 -61°; hydrogen bond O5-H···O7 1.99 Å", "energy_above_the_lowest_kj_per_mol": 3.80}
{"conformer": "3", "shape": "C1-C2-C3-C4 109°; C2-C3-C4-O5 61°; C3-C4-O5-H16 -70°; C3-C4-C6-O7 -43°; C4-C6-C8-S9 -75°", "energy_above_the_lowest_kj_per_mol": 6.27}
{"conformer": "4", "shape": "C1-C2-C3-C4 126°; C2-C3-C4-O5 67°; C3-C4-O5-H16 -126°; C3-C4-C6-O7 123°; C4-C6-C8-S9 -49°; hydrogen bond O5-H···O7 1.99 Å", "energy_above_the_lowest_kj_per_mol": 6.67}
{"conformer": "5", "shape": "C1-C2-C3-C4 -104°; C2-C3-C4-O5 60°; C3-C4-O5-H16 -36°; C3-C4-C6-O7 -51°; C4-C6-C8-S9 176°", "energy_above_the_lowest_kj_per_mol": 7.20}

## C=CC[C@H](O)C(=O)CSC

{"conformer": "1", "shape": "C1-C2-C3-C4 123°; C2-C3-C4-O5 70°; C3-C4-O5-H17 -123°; C3-C4-C6-O7 120°; C4-C6-C8-S9 -82°; hydrogen bond O5-H···O7 1.98 Å", "energy_above_the_lowest_kj_per_mol": 0.00}
{"conformer": "2", "shape": "C1-C2-C3-C4 -125°; C2-C3-C4-O5 -61°; C3-C4-O5-H17 -108°; C3-C4-C6-O7 107°; C4-C6-C8-S9 -86°; hydrogen bond O5-H···O7 2.02 Å", "energy_above_the_lowest_kj_per_mol": 2.94}
{"conformer": "3", "shape": "C1-C2-C3-C4 -107°; C2-C3-C4-O5 69°; C3-C4-O5-H17 -109°; C3-C4-C6-O7 112°; C4-C6-C8-S9 -84°; hydrogen bond O5-H···O7 2.03 Å", "energy_above_the_lowest_kj_per_mol": 4.79}
{"conformer": "4", "shape": "C1-C2-C3-C4 -11°; C2-C3-C4-O5 72°; C3-C4-O5-H17 -142°; C3-C4-C6-O7 137°; C4-C6-C8-S9 -67°; hydrogen bond O5-H···O7 2.02 Å", "energy_above_the_lowest_kj_per_mol": 7.43}
{"conformer": "5", "shape": "C1-C2-C3-C4 126°; C2-C3-C4-O5 69°; C3-C4-O5-H17 -128°; C3-C4-C6-O7 125°; C4-C6-C8-S9 -174°; hydrogen bond O5-H···O7 1.99 Å", "energy_above_the_lowest_kj_per_mol": 8.02}

## C=CCCC(=O)[C@H](O)C(=C)C

{"conformer": "1", "shape": "C1-C2-C3-C4 -116°; C2-C3-C4-C5 -67°; C3-C4-C5-O6 -17°; C4-C5-C7-O8 178°; C5-C7-O8-H20 3°; hydrogen bond O8-H···O6 1.97 Å", "energy_above_the_lowest_kj_per_mol": 0.00}
{"conformer": "2", "shape": "C1-C2-C3-C4 0°; C2-C3-C4-C5 179°; C3-C4-C5-O6 -5°; C4-C5-C7-O8 180°; C5-C7-O8-H20 2°; hydrogen bond O8-H···O6 1.97 Å", "energy_above_the_lowest_kj_per_mol": 0.95}
{"conformer": "3", "shape": "C1-C2-C3-C4 -117°; C2-C3-C4-C5 -175°; C3-C4-C5-O6 -1°; C4-C5-C7-O8 -178°; C5-C7-O8-H20 0°; hydrogen bond O8-H···O6 1.97 Å", "energy_above_the_lowest_kj_per_mol": 1.11}
{"conformer": "4", "shape": "C1-C2-C3-C4 110°; C2-C3-C4-C5 -70°; C3-C4-C5-O6 -41°; C4-C5-C7-O8 180°; C5-C7-O8-H20 2°; hydrogen bond O8-H···O6 1.97 Å", "energy_above_the_lowest_kj_per_mol": 1.18}
{"conformer": "5", "shape": "C1-C2-C3-C4 -116°; C2-C3-C4-C5 -175°; C3-C4-C5-O6 72°; C4-C5-C7-O8 -176°; C5-C7-O8-H20 -2°; hydrogen bond O8-H···O6 1.98 Å", "energy_above_the_lowest_kj_per_mol": 1.55}

## C=CCCC(=O)[C@H](O)[C@H]1CO1

{"conformer": "1", "shape": "C1-C2-C3-C4 13°; C2-C3-C4-C5 74°; C3-C4-C5-O6 26°; C4-C5-C7-O8 -168°; C5-C7-O8-H20 -8°; hydrogen bond O8-H···O6 1.98 Å", "energy_above_the_lowest_kj_per_mol": 0.00}
{"conformer": "2", "shape": "C1-C2-C3-C4 -2°; C2-C3-C4-C5 179°; C3-C4-C5-O6 -5°; C4-C5-C7-O8 179°; C5-C7-O8-H20 2°; hydrogen bond O8-H···O6 1.97 Å", "energy_above_the_lowest_kj_per_mol": 0.80}
{"conformer": "3", "shape": "C1-C2-C3-C4 -119°; C2-C3-C4-C5 -178°; C3-C4-C5-O6 -2°; C4-C5-C7-O8 -180°; C5-C7-O8-H20 1°; hydrogen bond O8-H···O6 1.97 Å", "energy_above_the_lowest_kj_per_mol": 1.27}
{"conformer": "4", "shape": "C1-C2-C3-C4 5°; C2-C3-C4-C5 62°; C3-C4-C5-O6 -132°; C4-C5-C7-O8 -178°; C5-C7-O8-H20 -2°; hydrogen bond O8-H···O6 1.95 Å", "energy_above_the_lowest_kj_per_mol": 1.50}
{"conformer": "5", "shape": "C1-C2-C3-C4 -116°; C2-C3-C4-C5 179°; C3-C4-C5-O6 -116°; C4-C5-C7-O8 179°; C5-C7-O8-H20 2°; hydrogen bond O8-H···O6 1.96 Å", "energy_above_the_lowest_kj_per_mol": 3.43}